Reaction thermochemistry (computed, isolated molecules, 298.15 K, from a machine-learned potential, ±0.03 eV):

| reaction | type | reaction enthalpy (eV) | Gibbs energy of reaction (eV) |
| --- | --- | --- | --- |
| CCC(Br)N(C)C + ClCl = CC(Cl)C(Br)N(C)C + Cl | chlorination of a saturated carbon | -1.262 | -1.236 |
| CCC(Br)N(C)C = CC=CN(C)C + Br | loss of hydrogen bromide | 0.863 | 0.396 |
| CCC(Br)N(C)C + Cl = CCC(Cl)N(C)C + Br | exchange of bromine for chlorine | 0.135 | 0.138 |
| CCC(Br)N(C)C + N = CCC(N)N(C)C + Br | exchange of bromine for amino | 0.432 | 0.466 |
| CCC(Br)S(C)(=O)=O + C = CCC + CS(=O)(=O)CBr | exchange of groups with methane | 0.297 | 0.215 |
| CCC(Br)S(C)(=O)=O + Cl = CCC(Cl)S(C)(=O)=O + Br | exchange of bromine for chlorine | 0.084 | 0.078 |
| CCC(Br)S(C)(=O)=O + N = CCC(N)S(C)(=O)=O + Br | exchange of bromine for amino | -0.016 | 0.000 |
| CCC(Br)S(C)(=O)=O = CC=CS(C)(=O)=O + Br | loss of hydrogen bromide | 0.631 | 0.155 |
| CCC(Br)SC + OO = CCC(Br)S(C)=O + O | oxidation of the sulfur atom with hydrogen peroxide | -2.229 | -2.163 |
| CCC(Br)SC + C = CC + CSC(C)Br | exchange of groups with methane | 0.123 | 0.087 |
| CCC(Br)SC = CC=CSC + Br | loss of hydrogen bromide | 0.698 | 0.200 |
| CCC(Br)SC + N = CCC(N)SC + Br | exchange of bromine for amino | 0.168 | 0.198 |
| CCC(Br)c1ccc(C)cc1 + ClCl = CCC(Br)c1ccc(C)c(Cl)c1 + Cl | chlorination of the aromatic ring | -1.308 | -1.250 |
| CCC(Br)c1ccc(C)cc1 + ClCl = CCC(Br)c1ccc(C)cc1Cl + Cl | chlorination of the aromatic ring | -1.257 | -1.223 |
| CCC(Br)c1ccc(C)cc1 + C = CC + Cc1ccc(C(C)Br)cc1 | exchange of groups with methane | 0.140 | 0.102 |
| CCC(Br)c1ccc(C)cc1 + Cl = CCC(Cl)c1ccc(C)cc1 + Br | exchange of bromine for chlorine | 0.097 | 0.095 |
| CCC(Br)c1ccc(Cl)cc1 + C = CCC + Clc1ccc(CBr)cc1 | exchange of groups with methane | 0.244 | 0.154 |
| CCC(Br)c1ccc(Cl)cc1 + C = CC + CC(Br)c1ccc(Cl)cc1 | exchange of groups with methane | 0.144 | 0.103 |
| CCC(Br)c1ccc(Cl)cc1 + ClCl = CCC(Br)c1ccc(Cl)c(Cl)c1 + Cl | chlorination of the aromatic ring | -1.176 | -1.142 |
| CCC(Br)c1ccc(Cl)cc1 + Cl = CCC(Cl)c1ccc(Cl)cc1 + Br | exchange of bromine for chlorine | 0.098 | 0.094 |
| CCC(Br)c1ccc(N)cc1 + ClCl = CCC(Cl)(Br)c1ccc(N)cc1 + Cl | chlorination of a saturated carbon | -1.120 | -1.071 |
| CCC(Br)c1ccc(N)cc1 + O[N+](=O)[O-] = CCC(Br)c1ccc(N)c([N+](=O)[O-])c1 + O | nitration of the aromatic ring with nitric acid | -1.401 | -1.321 |
| CCC(Br)c1ccc(N)cc1 + N = CCC(N)c1ccc(N)cc1 + Br | exchange of bromine for amino | 0.225 | 0.251 |
| CCC(Br)c1ccc(N)cc1 + O[N+](=O)[O-] = CCC(Br)c1ccc(N)cc1[N+](=O)[O-] + O | nitration of the aromatic ring with nitric acid | -1.193 | -1.115 |